Computed isomers of C16H24BrN3O2 (gas phase, 298.15 K, ±1.3 kJ/mol)

isomer,enthalpy above the lowest of these (kJ/mol)
COC(=O)[C@@]12CC[C@@]1(Br)C[C@@](C(C)C)([C@@H](C)n1cncn1)C2,132.7
COC(=O)[C@@]12CC[C@@]1(Br)C[C@](C(C)C)([C@@H](C)n1cncn1)C2,128.7
COC(=O)[C@@]12CC[C@@]1(Br)C[C@@](C(C)C)([C@H](C)n1cncn1)C2,127.4
COC(=O)[C@@]12CC[C@]1(Br)C[C@](C(C)C)([C@@H](C)n1cncn1)C2,0.0